## Enthalpies of isomers, computed (isolated molecules, 298.15 K)

### C15H23N7O2 (±4 kJ/mol)

isomer: enthalpy above the lowest of these (kJ/mol)
- CNCC(=O)[C@@H]1[C@@H]2CCN[C@@H]2C[C@H]1/C=C(\NC(C)=O)n1ncnn1: 0
- C=C[C@@H](O)CC[C@@H](NNC)Oc1nc2nc(C)nnc2nc1CC: 64

### C11H21N3OS2 (±1.1 kJ/mol)

- CN[C@@]12CS[C@H](C(N)=O)C[C@@H]1CSC[C@H]2CN: 0
- CN[C@@]12CS[C@@H](C(N)=O)C[C@H]1CSC[C@@H]2CN: 15
- CN[C@@]12CS[C@@H](C(N)=O)C[C@@H]1CSC[C@H]2CN: 17
- CN[C@@]12CS[C@H](C(N)=O)C[C@@H]1CSC[C@@H]2CN: 22